Bond strengths, computed (gas phase, 298.15 K, ±0.5 kcal/mol)

c1ncc(C2CC2)cn1

| bond | radicals formed | bond dissociation enthalpy (kcal/mol) |
| --- | --- | --- |
| C-C | [c]1cncnc1 + [CH]1CC1 | 114.2 |
| C-H | [c]1ncc(C2CC2)cn1 + [H] (hydrogen atom) | 109.3 |
| C-H | [c]1ncncc1C1CC1 + [H] (hydrogen atom) | 105.2 |
| C-H | c1ncc([C]2CC2)cn1 + [H] (hydrogen atom) | 98.2 |
| C-H | [CH]1CC1c1cncnc1 + [H] (hydrogen atom) | 108.5 |

C#Cc1ccnc(C)n1

| bond | radicals formed | bond dissociation enthalpy (kcal/mol) |
| --- | --- | --- |
| C-C | [C]#C + Cc1n[c]ccn1 | 131.6 |
| C-C | C#Cc1ccn[c]n1 + [CH3] (methyl radical) | 102.9 |
| C-H | [C]#Cc1ccnc(C)n1 + [H] (hydrogen atom) | 133.8 |
| C-H | C#Cc1[c]cnc(C)n1 + [H] (hydrogen atom) | 115.3 |
| C-H | C#Cc1c[c]nc(C)n1 + [H] (hydrogen atom) | 106.5 |
| C-H | C#Cc1ccnc([CH2])n1 + [H] (hydrogen atom) | 92.6 |

C#Cc1ccnc(O)n1

| bond | radicals formed | bond dissociation enthalpy (kcal/mol) |
| --- | --- | --- |
| C-C | [C]#C + Oc1n[c]ccn1 | 132.3 |
| C-O | C#Cc1ccn[c]n1 + [OH] (hydroxyl radical) | 118.1 |
| C-H | [C]#Cc1ccnc(O)n1 + [H] (hydrogen atom) | 134.0 |
| C-H | C#Cc1[c]cnc(O)n1 + [H] (hydrogen atom) | 116.8 |
| C-H | C#Cc1c[c]nc(O)n1 + [H] (hydrogen atom) | 107.4 |
| O-H | C#Cc1ccnc([O])n1 + [H] (hydrogen atom) | 104.5 |

C#Cc1ccnc(S)n1

| bond | radicals formed | bond dissociation enthalpy (kcal/mol) |
| --- | --- | --- |
| C-C | [C]#C + Sc1n[c]ccn1 | 132.3 |
| C-S | C#Cc1ccn[c]n1 + [SH] (sulfanyl radical) | 87.3 |
| C-H | [C]#Cc1ccnc(S)n1 + [H] (hydrogen atom) | 134.0 |
| C-H | C#Cc1[c]cnc(S)n1 + [H] (hydrogen atom) | 116.0 |
| C-H | C#Cc1c[c]nc(S)n1 + [H] (hydrogen atom) | 107.4 |
| S-H | C#Cc1ccnc([S])n1 + [H] (hydrogen atom) | 89.7 |

C=Cc1ccnc(C)n1

| bond | radicals formed | bond dissociation enthalpy (kcal/mol) |
| --- | --- | --- |
| C-C | [CH]=C (vinyl radical) + Cc1n[c]ccn1 | 111.9 |
| C-C | C=Cc1ccn[c]n1 + [CH3] (methyl radical) | 102.3 |
| C-H | [CH]=Cc1ccnc(C)n1 + [H] (hydrogen atom) | 111.6 |
| C-H | C=[C]c1ccnc(C)n1 + [H] (hydrogen atom) | 106.8 |
| C-H | C=Cc1[c]cnc(C)n1 + [H] (hydrogen atom) | 114.3 |
| C-H | C=Cc1c[c]nc(C)n1 + [H] (hydrogen atom) | 106.3 |
| C-H | [CH2]c1nccc(C=C)n1 + [H] (hydrogen atom) | 92.6 |

C=Cc1ccnc(S)n1

| bond | radicals formed | bond dissociation enthalpy (kcal/mol) |
| --- | --- | --- |
| C-C | [CH]=C (vinyl radical) + Sc1n[c]ccn1 | 112.9 |
| C-S | C=Cc1ccn[c]n1 + [SH] (sulfanyl radical) | 87.0 |
| C-H | [CH]=Cc1ccnc(S)n1 + [H] (hydrogen atom) | 111.7 |
| C-H | C=[C]c1ccnc(S)n1 + [H] (hydrogen atom) | 111.3 |
| C-H | C=Cc1[c]cnc(S)n1 + [H] (hydrogen atom) | 115.0 |
| C-H | C=Cc1c[c]nc(S)n1 + [H] (hydrogen atom) | 107.1 |
| S-H | C=Cc1ccnc([S])n1 + [H] (hydrogen atom) | 89.5 |

C=Cc1nccc(O)n1

| bond | radicals formed | bond dissociation enthalpy (kcal/mol) |
| --- | --- | --- |
| C-C | [CH]=C (vinyl radical) + Oc1ccn[c]n1 | 115.1 |
| C-O | C=Cc1n[c]ccn1 + [OH] (hydroxyl radical) | 115.6 |
| C-H | [CH]=Cc1nccc(O)n1 + [H] (hydrogen atom) | 112.5 |
| C-H | C=[C]c1nccc(O)n1 + [H] (hydrogen atom) | 112.5 |
| C-H | C=Cc1n[c]cc(O)n1 + [H] (hydrogen atom) | 107.5 |
| C-H | C=Cc1nc[c]c(O)n1 + [H] (hydrogen atom) | 116.3 |
| O-H | C=Cc1nccc([O])n1 + [H] (hydrogen atom) | 103.1 |